Vibrations (computed, gas phase, harmonic)

CN[C@@H]1C[C@H](O)C[C@@H]([Si](C)(C)C)C1, C10H23NOSi

Harmonic vibrations (cm^-1): 20, 57, 95, 108, 132, 148, 161, 166, 187, 198, 204, 211, 216, 221, 249, 261, 283, 312, 340, 418, 438, 456, 484, 514, 574, 636, 669, 676, 696, 699, 767, 772, 801, 852, 861, 868, 876, 882, 913, 938, 984, 999, 1059, 1073, 1097, 1101, 1122, 1140, 1148, 1183, 1201, 1206, 1256, 1265, 1285, 1287, 1292, 1296, 1313, 1320, 1341, 1350, 1387, 1398, 1410, 1447, 1459, 1460, 1460, 1461, 1471, 1472, 1478, 1488, 1493, 1496, 1508, 1512, 1527, 2914, 2962, 2984, 3012, 3013, 3022, 3023, 3024, 3026, 3026, 3056, 3072, 3078, 3085, 3102, 3106, 3106, 3108, 3109, 3117, 3126, 3516, 3838
Zero-point energy: 201.6 kcal/mol
Entropy at 298.15 K (vibrations below 60 cm^-1 counted as 60): 540.4 J/(mol K)
Rotational constants (GHz): 0.851, 0.496, 0.382

CN[C@@H]1C[C@@H](O)CC[C@@H]1OCc1ccnnn1, C11H18N4O2

Harmonic vibrations (cm^-1): 13, 29, 53, 86, 109, 124, 148, 168, 200, 220, 241, 275, 277, 320, 336, 344, 369, 402, 417, 450, 494, 504, 577, 613, 663, 682, 700, 769, 804, 814, 840, 842, 870, 886, 910, 948, 965, 987, 1005, 1010, 1012, 1030, 1040, 1046, 1080, 1097, 1112, 1117, 1136, 1147, 1158, 1164, 1178, 1199, 1230, 1254, 1260, 1279, 1286, 1332, 1334, 1342, 1364, 1369, 1379, 1388, 1399, 1411, 1425, 1434, 1443, 1459, 1476, 1484, 1492, 1499, 1501, 1502, 1527, 1580, 1616, 2973, 3012, 3028, 3034, 3044, 3047, 3051, 3057, 3072, 3078, 3091, 3103, 3112, 3117, 3195, 3210, 3520, 3841
Zero-point energy: 186.7 kcal/mol
Entropy at 298.15 K (vibrations below 60 cm^-1 counted as 60): 530.2 J/(mol K)
Rotational constants (GHz): 1.042, 0.276, 0.248

CN[C@@H]1C[C@@H](O)CC[C@H]1OCc1ccnnn1, C11H18N4O2

Harmonic vibrations (cm^-1): 26, 49, 58, 83, 114, 134, 157, 176, 210, 237, 242, 274, 280, 307, 337, 351, 377, 417, 432, 459, 483, 496, 519, 542, 641, 683, 718, 786, 811, 833, 845, 866, 881, 906, 938, 954, 972, 1003, 1019, 1022, 1026, 1042, 1062, 1073, 1092, 1109, 1116, 1131, 1144, 1151, 1163, 1172, 1189, 1228, 1242, 1258, 1260, 1270, 1302, 1330, 1332, 1336, 1357, 1379, 1381, 1392, 1396, 1413, 1421, 1437, 1444, 1461, 1481, 1485, 1489, 1494, 1504, 1509, 1526, 1582, 1616, 2959, 2973, 2987, 3012, 3031, 3043, 3044, 3058, 3076, 3088, 3099, 3101, 3109, 3128, 3190, 3202, 3514, 3839
Zero-point energy: 187.1 kcal/mol
Entropy at 298.15 K (vibrations below 60 cm^-1 counted as 60): 529.2 J/(mol K)
Rotational constants (GHz): 0.858, 0.257, 0.226

CN[C@@H]1C[C@H](O)CC[C@H]1OCc1ccnnn1, C11H18N4O2

Harmonic vibrations (cm^-1): 24, 48, 57, 85, 114, 144, 164, 177, 215, 226, 242, 262, 268, 303, 335, 338, 369, 408, 446, 460, 466, 483, 515, 544, 594, 648, 684, 785, 802, 834, 861, 875, 904, 911, 935, 971, 996, 1011, 1015, 1023, 1029, 1053, 1073, 1087, 1102, 1111, 1114, 1129, 1145, 1156, 1161, 1171, 1192, 1234, 1245, 1258, 1259, 1289, 1300, 1311, 1330, 1332, 1354, 1358, 1380, 1383, 1400, 1410, 1419, 1437, 1451, 1462, 1485, 1488, 1493, 1499, 1508, 1511, 1526, 1582, 1616, 2921, 2973, 2981, 2997, 3034, 3039, 3043, 3048, 3083, 3091, 3096, 3103, 3104, 3130, 3191, 3203, 3518, 3838
Zero-point energy: 187.0 kcal/mol
Entropy at 298.15 K (vibrations below 60 cm^-1 counted as 60): 530.7 J/(mol K)
Rotational constants (GHz): 0.793, 0.249, 0.224

CN[C@@H]1C[C@](OC(F)(F)F)(C(=O)OC)Cc2nncnc21, C11H13F3N4O3

Harmonic vibrations (cm^-1): 41, 54, 66, 75, 85, 96, 110, 131, 162, 168, 176, 218, 226, 240, 252, 275, 304, 324, 329, 354, 372, 395, 428, 450, 458, 511, 559, 581, 618, 626, 644, 658, 696, 716, 762, 798, 812, 830, 856, 893, 900, 932, 943, 970, 974, 1026, 1055, 1066, 1097, 1112, 1128, 1144, 1171, 1183, 1185, 1196, 1213, 1221, 1222, 1237, 1258, 1266, 1288, 1313, 1326, 1344, 1358, 1377, 1385, 1408, 1458, 1462, 1473, 1477, 1490, 1496, 1499, 1505, 1516, 1527, 1574, 1595, 1810, 2962, 2983, 3058, 3064, 3067, 3097, 3129, 3136, 3137, 3153, 3184, 3209, 3518
Zero-point energy: 160.4 kcal/mol
Entropy at 298.15 K (vibrations below 60 cm^-1 counted as 60): 586.4 J/(mol K)
Rotational constants (GHz): 0.484, 0.255, 0.217

CN[C@H]1C[C@@H](OC)C1, C6H13NO

Harmonic vibrations (cm^-1): 70, 102, 113, 199, 211, 247, 261, 376, 435, 461, 505, 596, 764, 810, 827, 931, 957, 1006, 1043, 1058, 1078, 1092, 1151, 1168, 1170, 1188, 1197, 1208, 1257, 1263, 1274, 1286, 1314, 1376, 1398, 1459, 1469, 1480, 1496, 1500, 1501, 1507, 1516, 1526, 2976, 2995, 3000, 3047, 3052, 3054, 3066, 3075, 3123, 3125, 3141, 3141, 3513
Zero-point energy: 118.9 kcal/mol
Entropy at 298.15 K (vibrations below 60 cm^-1 counted as 60): 387.7 J/(mol K)
Rotational constants (GHz): 5.502, 0.998, 0.912